Electron affinities of radicals, computed (gas phase, 298.15 K, ±0.5 kcal/mol)

radical	anion	electron affinity (kcal/mol)
CN(C)c1nc([O])c[nH]1	CN(C)c1nc([O-])c[nH]1	31.1
CN(CC(C)(C)C)C(=O)[CH]C1CC1	CN(CC(C)(C)C)C(=O)[CH-]C1CC1	33.1
NC(=O)[C]1CCOC1	NC(=O)[C-]1CCOC1	34.9
CN(C)C1=NC(O)=C[N]1	CN(C)c1nc(O)c[n-]1	36.7
C=CCC=CC(=O)O[CH]C(=O)OC	C=CCC=CC(=O)O[CH-]C(=O)OC	45.8
[CH2]C(=O)c1ncccc1OC(C)=O	[CH2-]C(=O)c1ncccc1OC(C)=O	51.0
[CH2]C(=O)Oc1cccc(OCC)c1	[CH2-]C(=O)Oc1cccc(OCC)c1	51.3
[NH]c1cc(Br)ccn1	[NH-]c1cc(Br)ccn1	55.2
[CH2]C(=O)Oc1cccnc1C(C)=O	[CH2-]C(=O)Oc1cccnc1C(C)=O	55.5
[CH2]C(=O)Oc1nc(C(C)C)co1	[CH2-]C(=O)Oc1nc(C(C)C)co1	56.0
C=CO[C](C=CC(F)F)C(=O)O	C=CO[C-](C=CC(F)F)C(=O)O	57.6
CC(C)(C)C[N]C(=O)OCN	CC(C)(C)C[N-]C(=O)OCN	64.3
[NH]C(=O)C1CCOC1	[NH-]C(=O)C1CCOC1	70.4
C=COC(C=CC(F)F)C([O])=O	C=COC(C=CC(F)F)C(=O)[O-]	94.8